Computed positions (bohr) and forces (hartree/bohr, ±0.00018), distorted molecules. Atoms in the order of the SMILES, hydrogens last

c1ccc(OCOCc2ccco2)cc1:

Energy above the relaxed shape: 0.0122 hartree

atom x y z Fx Fy Fz
C1 3.604 5.483 5.548 0.0000 0.0002 0.0000
C2 4.465 5.815 3.083 -0.0004 -0.0002 -0.0002
C3 3.276 4.599 1.090 0.0003 0.0005 -0.0013
C4 1.211 3.032 1.551 -0.0025 -0.0022 0.0021
O5 0.160 1.934 -0.546 0.0239 -0.0004 -0.0123
C6 -2.009 0.522 -0.345 -0.0634 0.0626 0.0689
O7 -1.881 -1.651 1.048 0.0134 -0.0148 -0.0093
C8 -0.311 -3.435 -0.230 0.0028 -0.0108 0.0041
C9 -1.368 -4.284 -2.681 -0.0001 -0.0007 -0.0006
C10 -0.706 -3.829 -5.119 0.0000 -0.0003 0.0002
C11 -2.494 -5.152 -6.659 0.0005 0.0003 0.0001
C12 -4.104 -6.297 -5.030 -0.0002 -0.0001 0.0001
O13 -3.453 -5.795 -2.599 -0.0001 -0.0001 -0.0001
C14 0.345 2.665 4.007 -0.0006 -0.0007 0.0001
C15 1.553 3.912 5.989 -0.0004 -0.0002 -0.0004
H16 4.529 6.431 7.101 0.0001 0.0000 -0.0001
H17 6.062 7.031 2.709 -0.0001 -0.0001 -0.0001
H18 3.909 4.848 -0.837 -0.0001 -0.0001 0.0005
H19 -3.470 1.756 0.865 0.0255 -0.0233 -0.0264
H20 -2.829 0.345 -2.154 0.0004 -0.0090 -0.0246
H21 -0.144 -5.017 1.070 0.0010 -0.0008 -0.0007
H22 1.559 -2.631 -0.559 -0.0001 -0.0002 0.0004
H23 0.862 -2.685 -5.727 -0.0001 0.0000 -0.0001
H24 -2.566 -5.237 -8.687 -0.0001 -0.0001 0.0000
H25 -5.731 -7.485 -5.287 0.0002 0.0001 0.0001
H26 -1.199 1.392 4.392 0.0001 0.0002 -0.0004
H27 0.876 3.623 7.895 0.0001 0.0000 0.0000

C=CCC(=O)O[C@@H](C)CCOC:

Energy above the relaxed shape: 0.0951 hartree

atom x y z Fx Fy Fz
C1 4.462 -7.206 1.067 0.1804 -0.0326 0.0601
C2 2.384 -6.320 0.854 -0.2095 -0.0698 -0.1724
C3 0.603 -4.566 1.611 -0.0106 0.0585 0.0543
C4 -0.592 -2.822 -0.307 0.0037 -0.0024 -0.0126
O5 -0.790 -3.262 -2.531 0.0003 0.0008 0.0041
O6 -1.453 -0.721 0.821 0.0012 -0.0030 0.0022
C7 -2.705 1.101 -0.799 -0.0003 -0.0001 -0.0012
C8 -5.412 0.293 -1.233 -0.0003 -0.0001 -0.0003
C9 -2.505 3.617 0.552 0.0002 -0.0004 0.0003
C10 0.189 4.503 0.890 0.0005 0.0002 -0.0001
O11 1.268 4.859 -1.523 -0.0002 -0.0001 0.0002
C12 3.824 5.575 -1.354 0.0000 0.0001 -0.0002
H13 5.443 -6.162 2.528 0.0247 -0.0046 0.0083
H14 5.476 -8.725 0.159 -0.0091 0.0019 -0.0031
H15 1.171 -7.688 -1.077 0.0282 0.0356 0.0491
H16 -0.954 -5.347 2.724 0.0033 -0.0036 -0.0014
H17 1.751 -3.455 2.909 -0.0123 0.0198 0.0118
H18 -1.675 1.163 -2.578 -0.0001 -0.0001 0.0004
H19 -5.478 -1.537 -2.166 -0.0001 0.0001 0.0000
H20 -6.365 1.669 -2.434 0.0002 -0.0003 0.0003
H21 -6.420 0.178 0.559 0.0000 0.0001 0.0000
H22 -3.410 3.469 2.400 -0.0001 0.0000 0.0001
H23 -3.542 5.021 -0.546 0.0000 0.0000 -0.0001
H24 1.282 3.100 1.953 -0.0001 0.0001 0.0000
H25 0.231 6.281 1.953 0.0000 -0.0002 0.0000
H26 4.942 4.120 -0.401 0.0001 -0.0001 0.0002
H27 4.524 5.819 -3.267 0.0000 0.0000 0.0000
H28 4.034 7.353 -0.319 0.0000 0.0000 0.0000

CC(=O)O[C@@H]1N[C@H]1[Si](C)(C)C:

Energy above the relaxed shape: 0.0973 hartree

atom x y z Fx Fy Fz
C1 -1.542 -7.713 3.940 -0.0023 0.0009 -0.0014
C2 -0.408 -6.144 1.876 0.0096 -0.0076 -0.0109
O3 0.807 -6.925 0.124 -0.0013 0.0034 0.0061
O4 -0.927 -3.663 2.236 -0.0232 -0.0156 0.0764
C5 0.322 -1.879 1.043 -0.0711 -0.1435 -0.2292
N6 2.688 -1.162 1.153 0.0917 0.0379 0.0473
C7 0.477 0.626 1.192 -0.0061 0.0996 0.0450
Si8 0.151 3.239 -1.162 -0.0065 -0.0033 -0.0058
C9 1.105 2.028 -4.340 -0.0002 0.0004 0.0007
C10 2.262 5.892 -0.200 0.0005 -0.0014 0.0022
C11 -3.212 4.294 -1.203 0.0000 0.0009 0.0004
H12 -1.386 -9.697 3.456 0.0000 0.0004 -0.0004
H13 -0.527 -7.341 5.690 0.0002 0.0003 -0.0003
H14 -3.506 -7.188 4.233 -0.0004 0.0000 0.0002
H15 -0.140 -2.602 -1.470 0.0071 0.0205 0.0580
H16 3.744 -0.916 -0.429 -0.0104 -0.0131 0.0014
H17 -0.075 1.013 3.127 0.0114 0.0219 0.0093
H18 -0.130 0.513 -4.991 0.0003 -0.0002 0.0010
H19 3.044 1.326 -4.360 0.0002 -0.0003 -0.0003
H20 1.000 3.554 -5.724 0.0003 0.0003 0.0005
H21 1.741 6.613 1.660 0.0002 0.0000 -0.0001
H22 2.144 7.457 -1.538 -0.0005 -0.0009 -0.0002
H23 4.229 5.285 -0.108 0.0000 0.0002 0.0000
H24 -4.469 2.749 -1.726 0.0002 -0.0004 -0.0002
H25 -3.793 4.981 0.652 -0.0001 0.0001 0.0000
H26 -3.495 5.828 -2.554 0.0003 -0.0003 0.0003

C[S@@](=O)[C@H](N)CCF:

Energy above the relaxed shape: 0.0092 hartree

atom x y z Fx Fy Fz
C1 -0.279 2.201 4.602 -0.0002 -0.0001 0.0001
S2 2.027 1.081 2.386 -0.0002 -0.0001 0.0001
O3 2.942 -1.392 3.374 0.0002 -0.0002 -0.0001
C4 -0.204 0.175 -0.164 -0.0003 -0.0004 0.0012
N5 -1.638 -2.025 0.517 0.0002 0.0001 0.0000
C6 1.405 -0.351 -2.489 -0.0052 0.0077 -0.0028
C7 -0.206 -0.828 -4.790 -0.0180 0.0314 -0.0065
F8 -1.736 1.558 -5.390 0.0324 -0.0502 0.0129
H9 -1.673 0.726 4.940 0.0003 0.0002 0.0000
H10 0.725 2.614 6.346 0.0001 0.0000 -0.0003
H11 -1.155 3.913 3.870 -0.0001 0.0000 -0.0001
H12 -1.442 1.786 -0.498 0.0001 0.0001 -0.0006
H13 -0.479 -3.259 1.430 -0.0001 0.0000 0.0001
H14 -3.083 -1.602 1.690 0.0001 -0.0001 -0.0004
H15 2.666 1.240 -2.853 0.0002 -0.0004 0.0003
H16 2.576 -2.014 -2.131 -0.0006 -0.0009 -0.0013
H17 -1.542 -2.352 -4.454 -0.0046 0.0063 -0.0014
H18 0.951 -1.248 -6.440 -0.0044 0.0065 -0.0012